# Molecules in contact (calculated, gas phase, best geometry found, against the relaxed molecules far apart, machine-learned potential, ±0.004 eV)

pair,interaction energy (eV),closest contact
CS(C)(=O)=O (dimethyl sulfone) with [SiH4],-0.126,H···H 2.52 Å
C=CC=C=CC with C1CCOC1 (tetrahydrofuran),-0.193,H···O 2.45 Å
CO[SiH2]CN with F (hydrogen fluoride),-0.568,N···H 1.63 Å

16
CS(C)(=O)=O and [SiH4], interaction energy -0.126 eV
C -0.283 -1.984 0.170
S 1.070 -0.948 -0.290
C 1.363 0.018 1.158
O 2.215 -1.779 -0.513
O 0.614 -0.064 -1.325
H 0.008 -2.603 1.014
H -0.487 -2.604 -0.699
H -1.144 -1.364 0.403
H 0.465 0.578 1.403
H 2.172 0.698 0.900
H 1.665 -0.636 1.971
Si -1.521 2.132 -0.853
H -1.765 1.061 0.136
H -2.537 3.181 -0.634
H -1.650 1.603 -2.217
H -0.186 2.710 -0.625

16
CO[SiH2]CN and F, interaction energy -0.568 eV
C 0.826 1.659 -1.246
O -0.537 1.249 -1.238
Si -1.050 -0.276 -1.021
C -1.064 -0.866 0.763
N 0.279 -1.200 1.279
H 1.446 0.936 -1.781
H 0.880 2.614 -1.761
H 1.201 1.769 -0.231
H -2.435 -0.334 -1.511
H -0.174 -1.219 -1.762
H -1.489 -0.081 1.391
H -1.751 -1.719 0.816
H 0.206 -1.697 2.159
H 0.755 -1.825 0.640
F 1.711 0.883 1.869
H 1.196 0.106 1.635